Enthalpies of isomers (computed, isolated molecules, 298.15 K, machine-learned potential, ±0.01 eV)

C5H5N7O3S

isomer	relative enthalpy (eV)
NS(=O)(=O)c1ncn(/C=N/c2cnno2)n1	0.000
NS(=O)(=O)c1ncn(/C=N\c2cnno2)n1	0.256

C7H11BO4

isomer	relative enthalpy (eV)
O=C(/C=C/[C@H](O)C1CC1)B(O)O	0.000
O=C(/C=C\[C@H](O)C1CC1)B(O)O	0.038

C15H16BNO5S

isomer	relative enthalpy (eV)
COc1cc(B(O)O/C=C\c2cccnc2)cc(S(C)(=O)=O)c1	0.000
COc1cc(B(O)O/C=C/c2cccnc2)cc(S(C)(=O)=O)c1	0.077

C8H11F3O3

isomer	relative enthalpy (eV)
O=C[C@H]1COCCC[C@@H]1OC(F)(F)F	0.000
O=C[C@H]1COCCC[C@H]1OC(F)(F)F	0.096

C9H17NO2

isomer	relative enthalpy (eV)
CO[C@@H]1CC[C@H](NC(C)=O)CC1	0.000
CO[C@@H]1CC[C@@H](NC(C)=O)CC1	0.017

C9H9NOS

isomer	relative enthalpy (eV)
N#CC/C=C(\O)Cc1cccs1	0.000
N#CC/C=C(/O)Cc1cccs1	0.109